# Bond lengths and angles (calculated, isolated molecules, atoms numbered as in the SMILES, hydrogens last)

## Brc1cccc(/C=C/Cc2ccccc2)c1

bond: length (Å)
Br1-C2: 1.891
C2:C3: 1.390
C3:C4: 1.389
C4:C5: 1.390
C5:C6: 1.397
C6-C7: 1.468
C7=C8: 1.337
C8-C9: 1.505
C9-C10: 1.503
C10:C11: 1.394
C11:C12: 1.391
C12:C13: 1.391
C13:C14: 1.391
C14:C15: 1.391
C6:C16: 1.400
C16:C2: 1.384
C15:C10: 1.394

angle: value (degrees)
Br1-C2-C3: 119.0
Br1-C2-C16: 119.0
C3-C2-C16: 122.0
C2-C3-C4: 118.3
C3-C4-C5: 120.5
C4-C5-C6: 121.0
C5-C6-C7: 118.8
C5-C6-C16: 118.5
C7-C6-C16: 122.7
C6-C7-C8: 126.0
C7-C8-C9: 125.1
C8-C9-C10: 114.4
C9-C10-C11: 120.6
C9-C10-C15: 120.7

## Brc1cccc(/C=C\Cc2ccccc2)c1

bond: length (Å)
Br1-C2: 1.891
C2:C3: 1.388
C3:C4: 1.390
C4:C5: 1.390
C5:C6: 1.398
C6-C7: 1.473
C7=C8: 1.340
C8-C9: 1.497
C9-C10: 1.515
C10:C11: 1.397
C11:C12: 1.388
C12:C13: 1.392
C13:C14: 1.388
C14:C15: 1.393
C6:C16: 1.399
C16:C2: 1.385
C15:C10: 1.393

angle: value (degrees)
Br1-C2-C3: 119.3
Br1-C2-C16: 119.1
C3-C2-C16: 121.6
C2-C3-C4: 118.4
C3-C4-C5: 120.8
C4-C5-C6: 120.5
C5-C6-C7: 122.9
C5-C6-C16: 118.7
C7-C6-C16: 118.4
C6-C7-C8: 127.2
C7-C8-C9: 126.9
C8-C9-C10: 114.7
C9-C10-C11: 119.3
C9-C10-C15: 122.1

## C#CC/C=C\c1cccc(C#N)c1

bond: length (Å)
C1#C2: 1.205
C2-C3: 1.464
C3-C4: 1.506
C4=C5: 1.338
C5-C6: 1.472
C6:C7: 1.399
C7:C8: 1.391
C8:C9: 1.387
C9:C10: 1.396
C10-C11: 1.435
C11#N12: 1.158
C10:C13: 1.394
C13:C6: 1.396

angle: value (degrees)
C1-C2-C3: 178.5
C2-C3-C4: 112.2
C3-C4-C5: 126.2
C4-C5-C6: 126.8
C5-C6-C7: 122.4
C5-C6-C13: 119.0
C7-C6-C13: 118.6
C6-C7-C8: 120.8
C7-C8-C9: 120.5
C8-C9-C10: 119.1
C9-C10-C11: 119.9
C9-C10-C13: 120.5
C11-C10-C13: 119.6
C10-C11-N12: 179.9

## C#CC/C=C/c1cccc(C(=O)OC)c1

bond: length (Å)
C1#C2: 1.205
C2-C3: 1.460
C3-C4: 1.504
C4=C5: 1.335
C5-C6: 1.468
C6:C7: 1.398
C7:C8: 1.390
C8:C9: 1.387
C9:C10: 1.396
C10-C11: 1.487
C11=O12: 1.207
C11-O13: 1.342
O13-C14: 1.431
C10:C15: 1.390
C15:C6: 1.396

angle: value (degrees)
C1-C2-C3: 179.8
C2-C3-C4: 114.7
C3-C4-C5: 124.9
C4-C5-C6: 125.8
C5-C6-C7: 118.9
C5-C6-C15: 123.0
C7-C6-C15: 118.1
C6-C7-C8: 121.2
C7-C8-C9: 120.2
C8-C9-C10: 119.1
C9-C10-C11: 122.0
C9-C10-C15: 120.5
C11-C10-C15: 117.5
C10-C11-O12: 124.4

## C#CC/C=C\c1cccc(C(=O)OC)c1

bond: length (Å)
C1#C2: 1.205
C2-C3: 1.464
C3-C4: 1.506
C4=C5: 1.338
C5-C6: 1.473
C6:C7: 1.399
C7:C8: 1.391
C8:C9: 1.389
C9:C10: 1.394
C10-C11: 1.487
C11=O12: 1.207
C11-O13: 1.342
O13-C14: 1.431
C10:C15: 1.391
C15:C6: 1.395

angle: value (degrees)
C1-C2-C3: 178.6
C2-C3-C4: 112.4
C3-C4-C5: 125.9
C4-C5-C6: 126.8
C5-C6-C7: 122.3
C5-C6-C15: 119.2
C7-C6-C15: 118.5
C6-C7-C8: 120.6
C7-C8-C9: 120.5
C8-C9-C10: 119.3
C9-C10-C11: 122.1
C9-C10-C15: 120.2
C11-C10-C15: 117.7
C10-C11-O12: 124.4

## C#CC/C=C\c1cccc(C(F)(F)F)c1

bond: length (Å)
C1#C2: 1.205
C2-C3: 1.464
C3-C4: 1.506
C4=C5: 1.338
C5-C6: 1.471
C6:C7: 1.400
C7:C8: 1.386
C8:C9: 1.392
C9:C10: 1.387
C10-C11: 1.500
C11-F12: 1.336
C11-F13: 1.341
C11-F14: 1.340
C10:C15: 1.392
C15:C6: 1.395

angle: value (degrees)
C1-C2-C3: 178.0
C2-C3-C4: 112.0
C3-C4-C5: 126.3
C4-C5-C6: 127.2
C5-C6-C7: 119.1
C5-C6-C15: 122.4
C7-C6-C15: 118.5
C6-C7-C8: 121.1
C7-C8-C9: 120.2
C8-C9-C10: 119.0
C9-C10-C11: 120.9
C9-C10-C15: 121.1
C11-C10-C15: 118.0
C10-C11-F12: 112.4